Computed enthalpies of homolysis (gas phase, 298.15 K, ±1.9 kJ/mol)

**NC(=O)C=NO**

bond  radicals formed      enthalpy of homolysis (kJ/mol)
N-O   [N]=CC(N)=O + [OH]   262.6
O-H   NC(=O)C=N[O] + [H]   349.6
C-C   N[C]=O + [CH]=NO     393.5
C-N   [NH2] + O=[C]C=NO    427.1
C-H   NC(=O)[C]=NO + [H]   454.1
N-H   [NH]C(=O)C=NO + [H]  483.2

**C=CC(O)C(C)(C)C**

bond  radicals formed            enthalpy of homolysis (kJ/mol)
C-C   C=C[CH]O + C[C](C)C        285.1
C-H   C=C[C](O)C(C)(C)C + [H]    332.6
C-O   C=C[CH]C(C)(C)C + [OH]     340.3
C-C   C=CC(O)[C](C)C + [CH3]     365.9
C-C   [CH]=C + CC(C)(C)[CH]O     406.7
C-H   [CH2]C(C)(C)C(O)C=C + [H]  426.5
O-H   C=CC([O])C(C)(C)C + [H]    444.8
C-H   C=[C]C(O)C(C)(C)C + [H]    453.9
C-H   [CH]=CC(O)C(C)(C)C + [H]   464.8

**CP(C)(=O)C=CC1CC1**

bond  radicals formed              enthalpy of homolysis (kJ/mol)
C-P   [CH3] + C[P](=O)C=CC1CC1     355.7
C-H   CP(C)(=O)C=C[C]1CC1 + [H]    403.1
C-P   C[P](C)=O + [CH]=CC1CC1      409.6
C-H   [CH2]P(C)(=O)C=CC1CC1 + [H]  430.4
C-H   CP(C)(=O)C=[C]C1CC1 + [H]    445.6
C-H   CP(C)(=O)[C]=CC1CC1 + [H]    449.8
C-H   CP(C)(=O)C=CC1[CH]C1 + [H]   458.7
C-C   [CH]=CP(C)(C)=O + [CH]1CC1   468.3